Calculated electron affinities of radicals (isolated molecules, 298.15 K, from a machine-learned potential, ±0.5 kcal/mol)

radical,anion,electron affinity (kcal/mol)
COC(=O)[CH]OC(=O)COO,COC(=O)[CH-]OC(=O)COO,53.3
COC(=O)COC(=O)CO[O],COC(=O)COC(=O)CO[O-],41.5